Calculated forces (±0.009 eV/Å), one bond to hydrogen stretched or pressed. Atoms in the order of the SMILES, hydrogens last

molecule	bond	relaxed length (Å)	length (Å)	force on H, away from its neighbour (eV/Å)	energy above the relaxed shape (eV)
O=C/C=C/C=C\CCl	C7–H14	1.083	1.192	-2.719	0.162
c1cc([C@@H]2CC[C@H]2[C@H]2CO2)ccn1	C5–H18	1.087	1.197	-2.655	0.161
C=C(C)CC(=O)SCC(F)F	C1–H13	1.081	0.994	3.914	0.156